## Acidities (computed, isolated molecules, 298.15 K, from a machine-learned potential, ±0.5 kcal/mol)

### CC(=O)OCC(=O)N(C)CCl

ion formed: atom; deprotonation enthalpy (kcal/mol)
- CC(=O)O[CH-]C(=O)N(C)CCl: C; 355.2
- [CH2-]C(=O)OCC(=O)N(C)CCl: C; 359.2

### C#CCC=NCc1ccc(C)cc1

- [C-]#CCC=NCc1ccc(C)cc1: C; 373.3

### NS(=O)(=O)C1CNNC1

- [NH-]S(=O)(=O)C1CNNC1: N; 339.7
- NS(=O)(=O)[C-]1CNNC1: C; 364.2
- NS(=O)(=O)C1C[N-]NC1: N; 377.1

### CS(=O)(=O)CC(O)CN

- [CH2-]S(=O)(=O)CC(O)CN: C; 359.8
- CS(=O)(=O)CC([O-])CN: O; 361.9
- CS(=O)(=O)[CH-]C(O)CN: C; 363.7